# Conformers (calculated, gas phase, atoms numbered as in the SMILES, hydrogens last, ±0.4 kJ/mol)

## NC(=O)[C@@H]1C[C@H](NO)OCO1

conformer,shape,relative energy (kJ/mol)
1,H12-N1-C2-O3 1°; N1-C2-C4-C5 119°; C5-C6-N7-O8 -60°; C6-N7-O8-H19 125°; C2 on C4 equatorial; N7 on C6 equatorial,0.0
2,H12-N1-C2-O3 -1°; N1-C2-C4-C5 117°; C5-C6-N7-O8 -65°; C6-N7-O8-H19 -50°; C2 on C4 equatorial; N7 on C6 equatorial; hydrogen bond O8-H···O9 2.21 Å,0.7
3,H12-N1-C2-O3 180°; N1-C2-C4-C5 121°; C5-C6-N7-O8 161°; C6-N7-O8-H19 111°; C2 on C4 equatorial; N7 on C6 equatorial,1.2
4,H12-N1-C2-O3 -179°; N1-C2-C4-C5 118°; C5-C6-N7-O8 80°; C6-N7-O8-H19 -125°; C2 on C4 equatorial; N7 on C6 equatorial,6.1

## CC[Si](C)(C)n1cnc(N)n1

conformer,shape,relative energy (kJ/mol)
1,C1-C2-Si3-C4 -59°; C2-Si3-N6-C7 -119°; N8-C9-N10-H24 -158°,0.0
2,C1-C2-Si3-C4 -175°; C2-Si3-N6-C7 115°; N8-C9-N10-H24 -28°,2.2
3,C1-C2-Si3-C4 -65°; C2-Si3-N6-C7 120°; N8-C9-N10-H24 -158°,2.7
4,C1-C2-Si3-C4 -61°; C2-Si3-N6-C7 -1°; N8-C9-N10-H24 158°,3.0
5,C1-C2-Si3-C4 -63°; C2-Si3-N6-C7 -178°; N8-C9-N10-H24 -158°,10.0

## C=C([SiH3])CO/C=C/C(C)(C)C

conformer,shape,relative energy (kJ/mol)
1,C1-C2-C4-O5 -2°; C2-C4-O5-C6 178°; C4-O5-C6-C7 0°; C6-C7-C8-C9 0°,0.0
2,C1-C2-C4-O5 7°; C2-C4-O5-C6 81°; C4-O5-C6-C7 -6°; C6-C7-C8-C9 -120°,1.0
3,C1-C2-C4-O5 136°; C2-C4-O5-C6 -70°; C4-O5-C6-C7 162°; C6-C7-C8-C9 -118°,3.0
4,C1-C2-C4-O5 2°; C2-C4-O5-C6 78°; C4-O5-C6-C7 -170°; C6-C7-C8-C9 -1°,4.8
5,C1-C2-C4-O5 0°; C2-C4-O5-C6 178°; C4-O5-C6-C7 162°; C6-C7-C8-C9 2°,7.6